**Calculated conformers (isolated molecules, atoms numbered as in the SMILES, hydrogens last, ±0.1 kcal/mol)**

CC(=O)Cc1nc2ocnc2c(C(=O)O)c1N(C)CN(C)C

conformer	shape	ΔE (kcal/mol)
1	C1-C2-C4-C5 163°; C2-C4-C5-N6 -71°; C11-C12-C13-O14 -151°; C12-C13-O15-H29 -10°; C12-C16-N17-C18 -100°; hydrogen bond O15-H···N10 1.94 Å	0.00
2	C1-C2-C4-C5 34°; C2-C4-C5-N6 -84°; C11-C12-C13-O14 161°; C12-C13-O15-H29 7°; C12-C16-N17-C18 -48°; hydrogen bond O15-H···N10 1.84 Å	0.40
3	C1-C2-C4-C5 -180°; C2-C4-C5-N6 107°; C11-C12-C13-O14 120°; C12-C13-O15-H29 177°; C12-C16-N17-C18 -50°	0.42
4	C1-C2-C4-C5 -31°; C2-C4-C5-N6 109°; C11-C12-C13-O14 -67°; C12-C13-O15-H29 -178°; C12-C16-N17-C18 -41°	1.56
5	C1-C2-C4-C5 168°; C2-C4-C5-N6 -83°; C11-C12-C13-O14 -68°; C12-C13-O15-H29 -177°; C12-C16-N17-C18 -44°	2.15

CC(=O)Cc1ncc(CN)nc1C#C[C@H]1CC[C@H](C(C)C)CNC1

conformer	shape	ΔE (kcal/mol)
1	C1-C2-C4-C5 34°; C2-C4-C5-N6 -111°; C7-C8-C9-N10 125°; C8-C9-N10-H33 55°; C17-C18-C19-C20 158°	0.00
2	C1-C2-C4-C5 34°; C2-C4-C5-N6 -110°; C7-C8-C9-N10 21°; C8-C9-N10-H33 75°; C17-C18-C19-C20 -67°	0.25
3	C1-C2-C4-C5 161°; C2-C4-C5-N6 110°; C7-C8-C9-N10 127°; C8-C9-N10-H33 54°; C17-C18-C19-C20 48°	1.48
4	C1-C2-C4-C5 -175°; C2-C4-C5-N6 -106°; C7-C8-C9-N10 127°; C8-C9-N10-H33 -62°; C17-C18-C19-C20 -66°	1.66
5	C1-C2-C4-C5 176°; C2-C4-C5-N6 105°; C7-C8-C9-N10 -124°; C8-C9-N10-H33 -54°; C17-C18-C19-C20 178°	1.87